# Electron affinities of radicals, computed (gas phase, 298.15 K, from a machine-learned potential, ±0.5 kcal/mol)

| radical | anion | electron affinity (kcal/mol) |
| --- | --- | --- |
| [CH2]S(=O)C=CC(OC=C)C(C)(C)C | C=COC(C=CS([CH2-])=O)C(C)(C)C | 45.1 |
| CC#Cc1cc(C([NH])=O)on1 | CC#Cc1cc(C([NH-])=O)on1 | 79.9 |